Reaction thermochemistry, computed (isolated molecules, 298.15 K, from a machine-learned potential, ±0.6 kcal/mol)

reaction	reaction enthalpy (kcal/mol)	Gibbs energy of reaction (kcal/mol)
C=CC(F)OC=N + C=CC=C ⇌ N=COC(F)C1CC=CCC1	-42.2	-27.3